Conformers, calculated (gas phase, atoms numbered as in the SMILES, hydrogens last, from a machine-learned potential, ±0.1 kcal/mol):

Nc1ccc([C@@H](N)C(=O)O)cc1

{"conformer": "1", "shape": "H13-N1-C2-C3 26°; C4-C5-C6-N7 121°; C5-C6-N7-H18 -32°; C5-C6-C8-O9 77°; C6-C8-O10-H20 -5°; hydrogen bond O10-H···N7 1.91 Å", "delta_e_kcal_per_mol": 0.00}
{"conformer": "2", "shape": "H13-N1-C2-C3 156°; C4-C5-C6-N7 95°; C5-C6-N7-H18 -88°; C5-C6-C8-O9 43°; C6-C8-O10-H20 2°; hydrogen bond O10-H···N7 1.88 Å", "delta_e_kcal_per_mol": 0.61}
{"conformer": "3", "shape": "H13-N1-C2-C3 157°; C4-C5-C6-N7 141°; C5-C6-N7-H18 162°; C5-C6-C8-O9 -129°; C6-C8-O10-H20 179°", "delta_e_kcal_per_mol": 0.86}
{"conformer": "4", "shape": "H13-N1-C2-C3 -156°; C4-C5-C6-N7 136°; C5-C6-N7-H18 68°; C5-C6-C8-O9 93°; C6-C8-O10-H20 178°", "delta_e_kcal_per_mol": 1.78}
{"conformer": "5", "shape": "H13-N1-C2-C3 -27°; C4-C5-C6-N7 -45°; C5-C6-N7-H18 -177°; C5-C6-C8-O9 9°; C6-C8-O10-H20 -179°", "delta_e_kcal_per_mol": 2.30}

CC(=O)N/C=C/C=C/C=C/C(F)F

{"conformer": "1", "shape": "C1-C2-N4-C5 -178°; C2-N4-C5-C6 180°; C5-C6-C7-C8 180°; C7-C8-C9-C10 -180°; C9-C10-C11-F12 121°", "delta_e_kcal_per_mol": 0.00}
{"conformer": "2", "shape": "C1-C2-N4-C5 178°; C2-N4-C5-C6 -179°; C5-C6-C7-C8 -180°; C7-C8-C9-C10 180°; C9-C10-C11-F12 125°", "delta_e_kcal_per_mol": 0.77}
{"conformer": "3", "shape": "C1-C2-N4-C5 177°; C2-N4-C5-C6 1°; C5-C6-C7-C8 -179°; C7-C8-C9-C10 -179°; C9-C10-C11-F12 122°", "delta_e_kcal_per_mol": 1.78}
{"conformer": "4", "shape": "C1-C2-N4-C5 178°; C2-N4-C5-C6 -180°; C5-C6-C7-C8 -179°; C7-C8-C9-C10 25°; C9-C10-C11-F12 -123°", "delta_e_kcal_per_mol": 3.12}
{"conformer": "5", "shape": "C1-C2-N4-C5 -178°; C2-N4-C5-C6 -178°; C5-C6-C7-C8 23°; C7-C8-C9-C10 179°; C9-C10-C11-F12 -122°", "delta_e_kcal_per_mol": 3.29}

CC(=O)N/C=C/C=C/C=C\C(F)F

{"conformer": "1", "shape": "C1-C2-N4-C5 -178°; C2-N4-C5-C6 -180°; C5-C6-C7-C8 180°; C7-C8-C9-C10 180°; C9-C10-C11-F12 -122°", "delta_e_kcal_per_mol": 0.00}
{"conformer": "2", "shape": "C1-C2-N4-C5 0°; C2-N4-C5-C6 -180°; C5-C6-C7-C8 -180°; C7-C8-C9-C10 180°; C9-C10-C11-F12 -120°", "delta_e_kcal_per_mol": 1.49}
{"conformer": "3", "shape": "C1-C2-N4-C5 179°; C2-N4-C5-C6 0°; C5-C6-C7-C8 -180°; C7-C8-C9-C10 -180°; C9-C10-C11-F12 121°", "delta_e_kcal_per_mol": 1.68}
{"conformer": "4", "shape": "C1-C2-N4-C5 178°; C2-N4-C5-C6 1°; C5-C6-C7-C8 -179°; C7-C8-C9-C10 180°; C9-C10-C11-F12 121°", "delta_e_kcal_per_mol": 1.73}

CC(=O)N/C=C/C=C\C=C/C(F)F

{"conformer": "1", "shape": "C1-C2-N4-C5 -177°; C2-N4-C5-C6 178°; C5-C6-C7-C8 179°; C7-C8-C9-C10 -179°; C9-C10-C11-F12 123°", "delta_e_kcal_per_mol": 0.00}
{"conformer": "2", "shape": "C1-C2-N4-C5 179°; C2-N4-C5-C6 -179°; C5-C6-C7-C8 -179°; C7-C8-C9-C10 178°; C9-C10-C11-F12 121°", "delta_e_kcal_per_mol": 0.01}
{"conformer": "3", "shape": "C1-C2-N4-C5 -179°; C2-N4-C5-C6 179°; C5-C6-C7-C8 -176°; C7-C8-C9-C10 53°; C9-C10-C11-F12 126°", "delta_e_kcal_per_mol": 0.77}
{"conformer": "4", "shape": "C1-C2-N4-C5 179°; C2-N4-C5-C6 0°; C5-C6-C7-C8 -180°; C7-C8-C9-C10 -179°; C9-C10-C11-F12 -122°", "delta_e_kcal_per_mol": 1.32}
{"conformer": "5", "shape": "C1-C2-N4-C5 0°; C2-N4-C5-C6 -180°; C5-C6-C7-C8 180°; C7-C8-C9-C10 -178°; C9-C10-C11-F12 -120°", "delta_e_kcal_per_mol": 1.40}

NC/C=N\C[N+](=O)[O-]

{"conformer": "1", "shape": "H9-N1-C2-C3 -169°; N1-C2-C3-N4 -123°; C3-N4-C5-N6 78°; N4-C5-N6-O7 152°", "delta_e_kcal_per_mol": 0.00}
{"conformer": "2", "shape": "H9-N1-C2-C3 -165°; N1-C2-C3-N4 1°; C3-N4-C5-N6 -86°; N4-C5-N6-O7 -139°; hydrogen bond N1-H···O8 2.26 Å", "delta_e_kcal_per_mol": 0.49}
{"conformer": "3", "shape": "H9-N1-C2-C3 -76°; N1-C2-C3-N4 -5°; C3-N4-C5-N6 86°; N4-C5-N6-O7 145°; hydrogen bond N1-H···O8 2.26 Å", "delta_e_kcal_per_mol": 0.51}
{"conformer": "4", "shape": "H9-N1-C2-C3 84°; N1-C2-C3-N4 29°; C3-N4-C5-N6 53°; N4-C5-N6-O7 9°", "delta_e_kcal_per_mol": 0.56}
{"conformer": "5", "shape": "H9-N1-C2-C3 -173°; N1-C2-C3-N4 53°; C3-N4-C5-N6 156°; N4-C5-N6-O7 96°", "delta_e_kcal_per_mol": 1.01}

C1CC[C@@H]2[C@@H](C1)CCSC[C@H]2NC[C@@H]1CCC[C@@H]2NCCC[C@@H]12

{"conformer": "1", "shape": "C10-C11-N12-C13 -73°; C11-N12-C13-C14 -172°; N12-C13-C14-C15 -60°", "delta_e_kcal_per_mol": 0.00}
{"conformer": "2", "shape": "C10-C11-N12-C13 -72°; C11-N12-C13-C14 -102°; N12-C13-C14-C15 68°", "delta_e_kcal_per_mol": 0.16}
{"conformer": "3", "shape": "C10-C11-N12-C13 70°; C11-N12-C13-C14 -113°; N12-C13-C14-C15 -63°", "delta_e_kcal_per_mol": 0.37}
{"conformer": "4", "shape": "C10-C11-N12-C13 68°; C11-N12-C13-C14 177°; N12-C13-C14-C15 65°", "delta_e_kcal_per_mol": 1.02}
{"conformer": "5", "shape": "C10-C11-N12-C13 -65°; C11-N12-C13-C14 -53°; N12-C13-C14-C15 -53°", "delta_e_kcal_per_mol": 2.82}